Computed vibrations (gas phase, harmonic)

C/C=C/C=C\C=C/Cl, C7H9Cl:

Frequencies (harmonic, cm-1): 40, 95, 106, 166, 190, 210, 275, 348, 464, 510, 526, 701, 720, 770, 790, 845, 935, 939, 974, 1012, 1034, 1064, 1112, 1172, 1227, 1269, 1307, 1335, 1363, 1418, 1452, 1488, 1499, 1603, 1665, 1698, 3032, 3092, 3120, 3143, 3154, 3163, 3184, 3194, 3232
Zero-point energy: 362.7 kJ/mol
Entropy at 298.15 K (vibrations below 60 cm^-1 counted as 60): 397.2 J/(mol K)
Rotational constants (GHz): 8.420, 0.491, 0.466

C/C=C/C=C\C=C\Cl, C7H9Cl:

Frequencies (harmonic, cm-1): 74, 85, 131, 149, 198, 210, 250, 305, 393, 475, 483, 635, 748, 818, 845, 867, 940, 942, 978, 1009, 1047, 1064, 1118, 1182, 1239, 1266, 1306, 1319, 1348, 1418, 1446, 1488, 1499, 1609, 1666, 1699, 3032, 3092, 3120, 3142, 3150, 3161, 3171, 3195, 3209
Zero-point energy: 362.0 kJ/mol
Entropy at 298.15 K (vibrations below 60 cm^-1 counted as 60): 401.0 J/(mol K)
Rotational constants (GHz): 4.584, 0.501, 0.453

C/C=C/C=C/C=C/O, C7H10O:

Frequencies (harmonic, cm-1): 61, 82, 149, 163, 216, 218, 291, 330, 387, 394, 451, 552, 588, 783, 836, 877, 930, 941, 968, 1015, 1063, 1105, 1115, 1168, 1184, 1218, 1272, 1323, 1328, 1338, 1347, 1410, 1421, 1488, 1500, 1650, 1701, 1707, 3029, 3088, 3117, 3133, 3138, 3139, 3143, 3147, 3208, 3826
Zero-point energy: 398.0 kJ/mol
Entropy at 298.15 K (vibrations below 60 cm^-1 counted as 60): 393.2 J/(mol K)
Rotational constants (GHz): 19.192, 0.530, 0.518

C/C=C/C=C/C=C\O, C7H10O:

Frequencies (harmonic, cm-1): 65, 87, 107, 175, 207, 238, 274, 317, 384, 436, 525, 537, 706, 770, 799, 868, 936, 939, 956, 1009, 1020, 1063, 1107, 1151, 1184, 1222, 1267, 1327, 1334, 1340, 1366, 1417, 1447, 1488, 1500, 1643, 1694, 1703, 3030, 3090, 3118, 3118, 3134, 3142, 3147, 3190, 3228, 3832
Zero-point energy: 398.6 kJ/mol
Entropy at 298.15 K (vibrations below 60 cm^-1 counted as 60): 395.0 J/(mol K)
Rotational constants (GHz): 9.831, 0.602, 0.569

C/C=C/C=C\C=C/O, C7H10O:

Frequencies (harmonic, cm-1): 34, 99, 102, 189, 207, 211, 284, 302, 426, 469, 557, 578, 727, 751, 785, 831, 936, 942, 962, 991, 1000, 1063, 1085, 1121, 1180, 1238, 1271, 1308, 1336, 1358, 1406, 1417, 1483, 1488, 1503, 1626, 1694, 1698, 3031, 3090, 3119, 3130, 3141, 3159, 3166, 3206, 3229, 3834
Zero-point energy: 399.3 kJ/mol
Entropy at 298.15 K (vibrations below 60 cm^-1 counted as 60): 393.7 J/(mol K)
Rotational constants (GHz): 8.770, 0.660, 0.616

C/C=C/C=C\C=C\O, C7H10O:

Frequencies (harmonic, cm-1): 86, 88, 130, 163, 210, 217, 268, 317, 438, 450, 502, 534, 648, 757, 833, 842, 939, 940, 974, 1004, 1049, 1063, 1112, 1137, 1182, 1235, 1264, 1307, 1330, 1352, 1382, 1417, 1462, 1488, 1501, 1635, 1699, 1703, 3030, 3089, 3116, 3140, 3146, 3154, 3162, 3171, 3206, 3822
Zero-point energy: 398.9 kJ/mol
Entropy at 298.15 K (vibrations below 60 cm^-1 counted as 60): 393.3 J/(mol K)
Rotational constants (GHz): 5.928, 0.670, 0.605